Computed bond dissociation enthalpies (isolated molecules, 298.15 K, machine-learned potential, ±0.02 eV):

CC(C)(C)C1CCC(Cl)C1:

bond,radicals formed,bond dissociation enthalpy (eV)
C-C,C[C](C)C + ClC1C[CH]CC1,3.581
C-Cl,CC(C)(C)C1C[CH]CC1 + [Cl],3.629
C-C,[CH3] + C[C](C)C1CCC(Cl)C1,3.765
C-H,CC(C)(C)[C]1CCC(Cl)C1 + [H],4.097
C-H,CC(C)(C)C1[CH]C(Cl)CC1 + [H],4.120
C-H,CC(C)(C)C1CC[C](Cl)C1 + [H],4.129
C-H,CC(C)(C)C1[CH]CC(Cl)C1 + [H],4.189
C-H,CC(C)(C)C1C[CH]C(Cl)C1 + [H],4.225
C-H,[CH2]C(C)(C)C1CCC(Cl)C1 + [H],4.411

COCNC(=O)CCl:

bond,radicals formed,bond dissociation enthalpy (eV)
C-Cl,[CH2]C(=O)NCOC + [Cl],3.467
C-O,C[O] + [CH2]NC(=O)CCl,3.573
C-O,[CH3] + [O]CNC(=O)CCl,3.674
C-C,COCN[C]=O + [CH2]Cl,3.698
C-H,COCNC(=O)[CH]Cl + [H],4.035
C-H,CO[CH]NC(=O)CCl + [H],4.099
C-H,[CH2]OCNC(=O)CCl + [H],4.204
C-N,COC[NH] + O=[C]CCl,4.294
C-N,[CH2]OC + [NH]C(=O)CCl,4.296
N-H,COC[N]C(=O)CCl + [H],4.821

CC(=O)C(C)CCS:

bond,radicals formed,bond dissociation enthalpy (eV)
C-S,[CH2]CC(C)C(C)=O + [SH],3.275
C-C,C[CH]C(C)=O + [CH2]CS,3.446
C-C,CC(=O)[CH]CCS + [CH3],3.532
C-C,C[C]=O + C[CH]CCS,3.575
C-C,[CH3] + CC([C]=O)CCS,3.672
C-C,[CH2]C(C)C(C)=O + [CH2]S,3.677
S-H,CC(=O)C(C)CC[S] + [H],3.766
C-H,C[C](CCS)C(C)=O + [H],3.846
C-H,CC(=O)C(C)C[CH]S + [H],4.050
C-H,[CH2]C(=O)C(C)CCS + [H],4.170
C-H,CC(=O)C(C)[CH]CS + [H],4.261
C-H,[CH2]C(CCS)C(C)=O + [H],4.389

C#CC=CCC#CC:

bond,radicals formed,bond dissociation enthalpy (eV)
C-H,C#CC=C[CH]C#CC + [H],3.266
C-H,C#CC=CCC#C[CH2] + [H],3.954
C-C,[CH]=CC#C + [CH2]C#CC,3.983
C-H,C#C[C]=CCC#CC + [H],4.459
C-C,C#CC=C[CH2] + [C]#CC,4.573
C-H,C#CC=[C]CC#CC + [H],4.818
C-C,[C]#CCC=CC#C + [CH3],5.458
C-H,[C]#CC=CCC#CC + [H],5.643
C-C,[C]#C + [CH]=CCC#CC,6.047

CSc1cncc(SC)c1:

bond,radicals formed,bond dissociation enthalpy (eV)
C-S,[CH3] + CSc1cncc([S])c1,2.920
C-S,C[S] + CSc1c[c]cnc1,3.748
C-H,[CH2]Sc1cncc(SC)c1 + [H],4.092
C-H,CSc1[c]ncc(SC)c1 + [H],4.636
C-H,CSc1[c]c(SC)cnc1 + [H],4.865

O=C1CCC([N+](=O)[O-])CC1CO:

bond,radicals formed,bond dissociation enthalpy (eV)
C-N,O=C1CC[CH]CC1CO + O=[N+][O-],2.640
C-C,O=C1[CH]CC([N+](=O)[O-])CC1 + [CH2]O,3.479
C-H,O=C1CCC([N+](=O)[O-])C[C]1CO + [H],3.910
C-H,O=C1[CH]CC([N+](=O)[O-])CC1CO + [H],3.987
C-H,O=C1CC[C]([N+](=O)[O-])CC1CO + [H],4.109
C-H,O=C1CCC([N+](=O)[O-])CC1[CH]O + [H],4.132
C-O,[CH2]C1CC([N+](=O)[O-])CCC1=O + [OH],4.167
C-H,O=C1C[CH]C([N+](=O)[O-])CC1CO + [H],4.263
C-H,O=C1CCC([N+](=O)[O-])[CH]C1CO + [H],4.283
O-H,[O]CC1CC([N+](=O)[O-])CCC1=O + [H],4.641